Bond lengths and angles (computed, isolated molecules, atoms numbered as in the SMILES, hydrogens last):

NNc1oc(F)nc1[C@H](NN)O/C=N\O:

bond: length (Å)
- N1-N2: 1.437
- N2-C3: 1.380
- C3:O4: 1.391
- O4:C5: 1.326
- C5-F6: 1.301
- C5:N7: 1.278
- N7:C8: 1.403
- C8-C9: 1.494
- C9-N10: 1.441
- N10-N11: 1.428
- C9-O12: 1.428
- O12-C13: 1.343
- C13=N14: 1.272
- N14-O15: 1.412
- C8:C3: 1.352
- N1-H16: 1.010
- N1-H17: 1.016
- N2-H18: 1.011
- C9-H19: 1.091
- N10-H20: 1.015
- N11-H21: 1.014
- N11-H22: 1.009
- C13-H23: 1.080
- O15-H24: 0.959

angle: value (degrees)
- N1-N2-C3: 111.1
- N2-C3-O4: 116.7
- N2-C3-C8: 136.4
- O4-C3-C8: 106.9
- C3-O4-C5: 103.2
- O4-C5-F6: 115.4
- O4-C5-N7: 118.0
- F6-C5-N7: 126.6
- C5-N7-C8: 102.1
- N7-C8-C9: 120.2
- N7-C8-C3: 109.8
- C9-C8-C3: 129.9
- C8-C9-N10: 113.9
- C8-C9-O12: 104.2

NNc1onc2c(CS[C@H]3C[C@H]4CCC[C@@]4(C(=O)O)C3)cncc12:

bond: length (Å)
- N1-N2: 1.407
- N2-C3: 1.355
- C3:O4: 1.322
- O4:N5: 1.435
- N5:C6: 1.317
- C6:C7: 1.430
- C7-C8: 1.491
- C8-S9: 1.821
- S9-C10: 1.801
- C10-C11: 1.526
- C11-C12: 1.533
- C12-C13: 1.536
- C13-C14: 1.529
- C14-C15: 1.527
- C15-C16: 1.533
- C16-C17: 1.511
- C17=O18: 1.204
- C17-O19: 1.353
- C16-C20: 1.543
- C7:C21: 1.367
- C21:N22: 1.380
- N22:C23: 1.307
- C23:C24: 1.414
- C24:C3: 1.386
- C24:C6: 1.422
- C20-C10: 1.529
- C16-C12: 1.580
- N1-H25: 1.014
- N1-H26: 1.011
- N2-H27: 1.004
- C8-H28: 1.089
- C8-H29: 1.089
- C10-H30: 1.090
- C11-H31: 1.089
- C11-H32: 1.094
- C12-H33: 1.091
- C13-H34: 1.092
- C13-H35: 1.089
- C14-H36: 1.089
- C14-H37: 1.091
- C15-H38: 1.088
- C15-H39: 1.092
- O19-H40: 0.966
- C20-H41: 1.091
- C20-H42: 1.089
- C21-H43: 1.083
- C23-H44: 1.085

angle: value (degrees)
- N1-N2-C3: 121.0
- N2-C3-O4: 117.5
- N2-C3-C24: 132.5
- O4-C3-C24: 110.0
- C3-O4-N5: 110.3
- O4-N5-C6: 103.2
- N5-C6-C7: 128.1
- N5-C6-C24: 113.7
- C7-C6-C24: 118.1
- C6-C7-C8: 121.8
- C6-C7-C21: 115.5
- C8-C7-C21: 122.7
- C7-C8-S9: 112.6
- C8-S9-C10: 99.9

NNc1onc2c(CS[C@H]3C[C@@H]4CCC[C@]4(C(=O)O)C3)cncc12:

bond: length (Å)
- N1-N2: 1.406
- N2-C3: 1.353
- C3:O4: 1.322
- O4:N5: 1.435
- N5:C6: 1.322
- C6:C7: 1.428
- C7-C8: 1.496
- C8-S9: 1.819
- S9-C10: 1.808
- C10-C11: 1.529
- C11-C12: 1.529
- C12-C13: 1.537
- C13-C14: 1.526
- C14-C15: 1.525
- C15-C16: 1.535
- C16-C17: 1.508
- C17=O18: 1.205
- C17-O19: 1.354
- C16-C20: 1.542
- C7:C21: 1.368
- C21:N22: 1.378
- N22:C23: 1.307
- C23:C24: 1.414
- C24:C3: 1.387
- C24:C6: 1.421
- C20-C10: 1.528
- C16-C12: 1.580
- N1-H25: 1.014
- N1-H26: 1.011
- N2-H27: 1.004
- C8-H28: 1.089
- C8-H29: 1.089
- C10-H30: 1.092
- C11-H31: 1.091
- C11-H32: 1.090
- C12-H33: 1.090
- C13-H34: 1.094
- C13-H35: 1.090
- C14-H36: 1.092
- C14-H37: 1.089
- C15-H38: 1.087
- C15-H39: 1.093
- O19-H40: 0.965
- C20-H41: 1.091
- C20-H42: 1.089
- C21-H43: 1.083
- C23-H44: 1.084

angle: value (degrees)
- N1-N2-C3: 121.2
- N2-C3-O4: 117.5
- N2-C3-C24: 132.4
- O4-C3-C24: 110.0
- C3-O4-N5: 110.3
- O4-N5-C6: 103.2
- N5-C6-C7: 128.1
- N5-C6-C24: 113.6
- C7-C6-C24: 118.3
- C6-C7-C8: 121.4
- C6-C7-C21: 115.5
- C8-C7-C21: 123.1
- C7-C8-S9: 114.3
- C8-S9-C10: 101.1

NNc1onnc1O:

bond: length (Å)
- N1-N2: 1.422
- N2-C3: 1.384
- C3:O4: 1.325
- O4:N5: 1.460
- N5:N6: 1.257
- N6:C7: 1.358
- C7-O8: 1.347
- C7:C3: 1.362
- N1-H9: 1.014
- N1-H10: 1.009
- N2-H11: 1.011
- O8-H12: 0.967

angle: value (degrees)
- N1-N2-C3: 111.2
- N2-C3-O4: 119.0
- N2-C3-C7: 131.7
- O4-C3-C7: 109.2
- C3-O4-N5: 105.3
- O4-N5-N6: 107.3
- N5-N6-C7: 111.5
- N6-C7-O8: 121.8
- N6-C7-C3: 106.8
- O8-C7-C3: 131.4

NNc1sc([N+](=O)[O-])cc1Cl:

bond: length (Å)
- N1-N2: 1.409
- N2-C3: 1.374
- C3:S4: 1.722
- S4:C5: 1.724
- C5-N6: 1.425
- N6=O7: 1.229
- N6-O8: 1.224
- C5:C9: 1.363
- C9:C10: 1.409
- C10-Cl11: 1.720
- C10:C3: 1.376
- N1-H12: 1.009
- N1-H13: 1.013
- N2-H14: 1.011
- C9-H15: 1.077

angle: value (degrees)
- N1-N2-C3: 114.4
- N2-C3-S4: 121.0
- N2-C3-C10: 126.7
- S4-C3-C10: 112.2
- C3-S4-C5: 89.6
- S4-C5-N6: 119.2
- S4-C5-C9: 114.6
- N6-C5-C9: 126.2
- C5-N6-O7: 116.8
- C5-N6-O8: 117.9
- O7-N6-O8: 125.3
- C5-C9-C10: 110.2
- C9-C10-Cl11: 124.6
- C9-C10-C3: 113.4

NNc1sc([N+](=O)[O-])nc1CCC(=O)C1(/C=N\O)NCCN1:

bond: length (Å)
- N1-N2: 1.423
- N2-C3: 1.390
- C3:S4: 1.725
- S4:C5: 1.715
- C5-N6: 1.448
- N6=O7: 1.216
- N6-O8: 1.230
- C5:N9: 1.291
- N9:C10: 1.369
- C10-C11: 1.502
- C11-C12: 1.539
- C12-C13: 1.510
- C13=O14: 1.215
- C13-C15: 1.549
- C15-C16: 1.508
- C16=N17: 1.273
- N17-O18: 1.403
- C15-N19: 1.455
- N19-C20: 1.469
- C20-C21: 1.536
- C21-N22: 1.477
- C10:C3: 1.383
- N22-C15: 1.460
- N1-H23: 1.010
- N1-H24: 1.014
- N2-H25: 1.015
- C11-H26: 1.093
- C11-H27: 1.086
- C12-H28: 1.090
- C12-H29: 1.089
- C16-H30: 1.083
- O18-H31: 0.960
- N19-H32: 1.014
- C20-H33: 1.086
- C20-H34: 1.090
- C21-H35: 1.090
- C21-H36: 1.089
- N22-H37: 1.011

angle: value (degrees)
- N1-N2-C3: 111.9
- N2-C3-S4: 120.2
- N2-C3-C10: 128.5
- S4-C3-C10: 111.3
- C3-S4-C5: 87.1
- S4-C5-N6: 119.2
- S4-C5-N9: 117.8
- N6-C5-N9: 123.0
- C5-N6-O7: 118.7
- C5-N6-O8: 115.5
- O7-N6-O8: 125.9
- C5-N9-C10: 110.2
- N9-C10-C11: 117.5
- N9-C10-C3: 113.7